# Conformers of C=CCc1c[nH]c2ccccc12 (computed, gas phase, atoms numbered as in the SMILES, hydrogens last, machine-learned potential, ±0.004 eV)

| conformer | shape | relative energy (eV) |
| --- | --- | --- |
| 1 | C1-C2-C3-C4 -4°; C2-C3-C4-C5 109° | 0.000 |
| 2 | C1-C2-C3-C4 122°; C2-C3-C4-C5 115° | 0.009 |
| 3 | C1-C2-C3-C4 -126°; C2-C3-C4-C5 106° | 0.030 |